Calculated electron affinities of radicals (gas phase, 298.15 K, from a machine-learned potential, ±2 kJ/mol)

radical	anion	electron affinity (kJ/mol)
COCOC(=O)[C](O)OC(C)=O	COCOC(=O)[C-](O)OC(C)=O	148.7
[CH2]C(=O)OC(O)C(=O)OCOC	[CH2-]C(=O)OC(O)C(=O)OCOC	226.1